## Effects of one substituent, computed (gas phase, 298.15 K, ±2 kJ/mol)

### Addition of water to the C≡N bond with O

| substituent | molecule | product | reaction enthalpy (kJ/mol) |
| --- | --- | --- | --- |
| chloro | N#CC(Cl)C[SiH3] | NC(=O)C(Cl)C[SiH3] | -99.4 |
| acetoxy | CC(=O)OC(C#N)C[SiH3] | CC(=O)OC(C[SiH3])C(N)=O | -94.7 |
| carbamoyl | N#CC(C[SiH3])C(N)=O | NC(=O)C(C[SiH3])C(N)=O | -83.0 |
| allyl | C=CCC(C#N)C[SiH3] | C=CCC(C[SiH3])C(N)=O | -74.7 |
| H | N#CCC[SiH3] | NC(=O)CC[SiH3] | -74.5 |
| dimethylamino | CN(C)C(C#N)C[SiH3] | CN(C)C(C[SiH3])C(N)=O | -73.6 |

### Bond dissociation enthalpy

| substituent | molecule | product | bond dissociation enthalpy (kJ/mol) |
| --- | --- | --- | --- |
| dimethylamino | CN(C)NC(=S)N[N+](=O)[O-] | CN(C)N[C]=S + [NH][N+](=O)[O-] | 353.2 |
| 4-aminophenyl | Nc1ccc(NC(=S)N[N+](=O)[O-])cc1 | Nc1ccc(N[C]=S)cc1 + [NH][N+](=O)[O-] | 364.1 |
| cyano | N#CNC(=S)N[N+](=O)[O-] | N#CN[C]=S + [NH][N+](=O)[O-] | 370.7 |
| fluoromethyl | O=[N+]([O-])NC(=S)NCF | [NH][N+](=O)[O-] + FCN[C]=S | 370.8 |
| cyclopropyl | O=[N+]([O-])NC(=S)NC1CC1 | [NH][N+](=O)[O-] + S=[C]NC1CC1 | 373.4 |
| H | NC(=S)N[N+](=O)[O-] | N[C]=S + [NH][N+](=O)[O-] | 374.7 |

| substituent | molecule | product | bond dissociation enthalpy (kJ/mol) |
| --- | --- | --- | --- |
| vinyl | C#CCCCC=C | C#CCC[CH]C=C + [H] | 361.5 |
| ethynyl | C#CCCCC#C | C#C[CH]CCC#C + [H] | 375.3 |
| amino | C#CCCCN | C#CCC[CH]N + [H] | 384.4 |
| acetyl | C#CCCCC(C)=O | C#CCC[CH]C(C)=O + [H] | 388.4 |
| acetamido | C#CCCCNC(C)=O | C#CCC[CH]NC(C)=O + [H] | 388.8 |
| methylthio | C#CCCCSC | C#CCC[CH]SC + [H] | 389.0 |
| hydroxy | C#CCCCO | C#CCC[CH]O + [H] | 394.3 |
| carboxy | C#CCCCC(=O)O | C#CCC[CH]C(=O)O + [H] | 397.5 |
| methoxy | C#CCCCOC | C#CCC[CH]OC + [H] | 399.2 |
| phenoxy | C#CCCCOc1ccccc1 | C#CCC[CH]Oc1ccccc1 + [H] | 404.4 |
| nitro | C#CCCC[N+](=O)[O-] | C#CCC[CH][N+](=O)[O-] + [H] | 406.2 |
| chloro | C#CCCCCl | C#CCC[CH]Cl + [H] | 410.8 |
| chloromethyl | C#CCCCCCl | C#CCC[CH]CCl + [H] | 413.2 |
| isopropyl | C#CCCCC(C)C | C#CCC[CH]C(C)C + [H] | 415.7 |
| bromo | C#CCCCBr | C#CCC[CH]Br + [H] | 415.7 |
| benzyl | C#CCCCCc1ccccc1 | C#CCC[CH]Cc1ccccc1 + [H] | 416.1 |
| propargyl | C#CCCCCC#C | C#CC[CH]CCC#C + [H] | 419.4 |
| carboxymethyl | C#CCCCCC(=O)O | C#CCC[CH]CC(=O)O + [H] | 420.7 |
| H | C#CCCC | C#CCC[CH2] + [H] | 425.1 |